## Conformers (computed, gas phase, atoms numbered as in the SMILES, hydrogens last, ±0.1 kcal/mol)

### C=Cc1cccc(C2CC2)c1

{"conformer": "1", "shape": "C1-C2-C3-C4 -5°; C6-C7-C8-C9 143°", "delta_e_kcal_per_mol": 0.00}
{"conformer": "2", "shape": "C1-C2-C3-C4 3°; C6-C7-C8-C9 34°", "delta_e_kcal_per_mol": 0.02}
{"conformer": "3", "shape": "C1-C2-C3-C4 167°; C6-C7-C8-C9 128°", "delta_e_kcal_per_mol": 0.95}
{"conformer": "4", "shape": "C1-C2-C3-C4 2°; C6-C7-C8-C9 -124°", "delta_e_kcal_per_mol": 0.95}

### C=Cc1cccc(/C=C/C(F)(F)F)c1

{"conformer": "1", "shape": "C1-C2-C3-C4 -178°; C6-C7-C8-C9 -8°; C8-C9-C10-F11 -120°", "delta_e_kcal_per_mol": 0.00}
{"conformer": "2", "shape": "C1-C2-C3-C4 -5°; C6-C7-C8-C9 171°; C8-C9-C10-F11 -1°", "delta_e_kcal_per_mol": 0.00}
{"conformer": "3", "shape": "C1-C2-C3-C4 -4°; C6-C7-C8-C9 9°; C8-C9-C10-F11 120°", "delta_e_kcal_per_mol": 0.06}
{"conformer": "4", "shape": "C1-C2-C3-C4 175°; C6-C7-C8-C9 -166°; C8-C9-C10-F11 121°", "delta_e_kcal_per_mol": 0.15}

### C=Cc1cccc(/C=C\C(F)(F)F)c1

{"conformer": "1", "shape": "C1-C2-C3-C4 171°; C6-C7-C8-C9 -145°; C8-C9-C10-F11 156°", "delta_e_kcal_per_mol": 0.00}
{"conformer": "2", "shape": "C1-C2-C3-C4 -4°; C6-C7-C8-C9 -147°; C8-C9-C10-F11 37°", "delta_e_kcal_per_mol": 0.20}
{"conformer": "3", "shape": "C1-C2-C3-C4 -1°; C6-C7-C8-C9 35°; C8-C9-C10-F11 37°", "delta_e_kcal_per_mol": 0.29}

### C=Cc1cccc(/C=C/C)c1

{"conformer": "1", "shape": "C1-C2-C3-C4 -180°; C6-C7-C8-C9 10°", "delta_e_kcal_per_mol": 0.00}
{"conformer": "2", "shape": "C1-C2-C3-C4 3°; C6-C7-C8-C9 -11°", "delta_e_kcal_per_mol": 0.06}
{"conformer": "3", "shape": "C1-C2-C3-C4 -170°; C6-C7-C8-C9 162°", "delta_e_kcal_per_mol": 0.14}